## Calculated electron affinities of radicals (gas phase, 298.15 K, machine-learned potential, ±2 kJ/mol)

| radical | anion | electron affinity (kJ/mol) |
| --- | --- | --- |
| NC(=O)[C]1C=CC1 | NC(=O)[C-]1C=CC1 | 128 |
| CC(=O)N[CH]C(=O)NCC=O | CC(=O)N[CH-]C(=O)NCC=O | 170 |
| O=C[C](S)CCF | O=C[C-](S)CCF | 201 |
| CC(=O)NCC(=O)N[CH]C=O | CC(=O)NCC(=O)N[CH-]C=O | 211 |
| [CH2]C(=O)NCC(=O)NCC=O | [CH2-]C(=O)NCC(=O)NCC=O | 223 |
| [CH2]C(=O)OCOC(=N)CC(C)=O | [CH2-]C(=O)OCOC(=N)CC(C)=O | 227 |
| [CH2]C(=O)CC(=N)OCOC(C)=O | [CH2-]C(=O)CC(=N)OCOC(C)=O | 233 |
| CC(=O)[CH]C(=N)OCOC(C)=O | CC(=O)[CH-]C(=N)OCOC(C)=O | 262 |
| O=CC([S])CCF | O=CC([S-])CCF | 269 |
| [NH]C(=O)C1C=CC1 | [NH-]C(=O)C1C=CC1 | 277 |
| CC(=O)[N]CC(=O)NCC=O | CC(=O)[N-]CC(=O)NCC=O | 332 |
| CC(=O)NCC(=O)[N]CC=O | CC(=O)NCC(=O)[N-]CC=O | 347 |